Enthalpies of homolysis (computed, isolated molecules, 298.15 K, some bonds left out, ±0.5 kcal/mol)

**CN(CCC#N)N=O**

| bond | radicals formed | enthalpy of homolysis (kcal/mol) |
| --- | --- | --- |
| C-C | [CH2]CN(C)N=O + [C]#N | 120.9 |
| C-H | CN(C[CH]C#N)N=O + hydrogen atom, [H] | 94.5 |
| C-H | [CH2]N(CCC#N)N=O + hydrogen atom, [H] | 91.4 |
| C-C | [CH2]N(C)N=O + [CH2]C#N | 72.3 |
| C-N | methyl radical, [CH3] + N#CCC[N]N=O | 70.2 |
| C-N | C[N]N=O + [CH2]CC#N | 70.1 |
| N-N | C[N]CCC#N + [N]=O | 45.2 |

**CN(CCCO)N=O**

| bond | radicals formed | enthalpy of homolysis (kcal/mol) |
| --- | --- | --- |
| O-H | CN(CCC[O])N=O + hydrogen atom, [H] | 109.0 |
| C-H | CN(C[CH]CO)N=O + hydrogen atom, [H] | 101.0 |
| C-O | [CH2]CCN(C)N=O + hydroxyl radical, [OH] | 96.9 |
| C-H | CN(CC[CH]O)N=O + hydrogen atom, [H] | 95.6 |
| C-H | [CH2]N(CCCO)N=O + hydrogen atom, [H] | 93.1 |
| C-H | CN([CH]CCO)N=O + hydrogen atom, [H] | 91.2 |
| C-C | [CH2]CN(C)N=O + [CH2]O | 90.0 |
| C-C | [CH2]N(C)N=O + [CH2]CO | 82.3 |
| C-N | C[N]N=O + [CH2]CCO | 72.7 |
| C-N | methyl radical, [CH3] + O=N[N]CCCO | 71.5 |
| N-N | C[N]CCCO + [N]=O | 46.5 |